## Computed conformers (isolated molecules, atoms numbered as in the SMILES, hydrogens last, from a machine-learned potential, ±0.4 kJ/mol)

### CN(C)c1cc(Br)oc1-c1ccccc1

conformer: shape, energy above the lowest (kJ/mol)
- 1: C1-N2-C4-C5 -110°; O8-C9-C10-C11 16°, 0.00
- 2: C1-N2-C4-C5 158°; O8-C9-C10-C11 134°, 13.42

### NC(=O)[C@@H]1CCN(C=O)C(=O)C1

- 1: H13-N1-C2-O3 1°; N1-C2-C4-C5 -109°; C6-N7-C8-O9 -1°, 0.00
- 2: H13-N1-C2-O3 3°; N1-C2-C4-C5 -83°; C6-N7-C8-O9 4°, 0.67
- 3: H13-N1-C2-O3 -179°; N1-C2-C4-C5 127°; C6-N7-C8-O9 2°, 3.00
- 4: H13-N1-C2-O3 175°; N1-C2-C4-C5 12°; C6-N7-C8-O9 -1°, 7.85

### CC(=O)OCC(=O)NCCc1ccccc1

- 1: C1-C2-O4-C5 -179°; C2-O4-C5-C6 175°; O4-C5-C6-O7 -174°; C5-C6-N8-C9 -171°; C6-N8-C9-C10 84°, 0.00
- 2: C1-C2-O4-C5 -176°; C2-O4-C5-C6 82°; O4-C5-C6-O7 -170°; C5-C6-N8-C9 -172°; C6-N8-C9-C10 -163°, 1.06
- 3: C1-C2-O4-C5 -180°; C2-O4-C5-C6 -175°; O4-C5-C6-O7 -173°; C5-C6-N8-C9 -178°; C6-N8-C9-C10 122°, 1.34
- 4: C1-C2-O4-C5 178°; C2-O4-C5-C6 88°; O4-C5-C6-O7 118°; C5-C6-N8-C9 -176°; C6-N8-C9-C10 76°; hydrogen bond N8-H···O3 2.08 Å, 2.99
- 5: C1-C2-O4-C5 -180°; C2-O4-C5-C6 -179°; O4-C5-C6-O7 -178°; C5-C6-N8-C9 -179°; C6-N8-C9-C10 80°, 3.98

### CP(C)N(C(=O)c1cccc(CO)c1)c1nscc1C(F)F

- 1: C1-P2-N4-C5 46°; P2-N4-C5-O6 14°; N4-C5-C7-C8 38°; C10-C11-C12-O13 50°; C11-C12-O13-H34 57°, 0.00
- 2: C1-P2-N4-C5 -46°; P2-N4-C5-O6 -12°; N4-C5-C7-C8 146°; C10-C11-C12-O13 -144°; C11-C12-O13-H34 -163°, 2.05
- 3: C1-P2-N4-C5 -112°; P2-N4-C5-O6 166°; N4-C5-C7-C8 -54°; C10-C11-C12-O13 -11°; C11-C12-O13-H34 178°, 4.77
- 4: C1-P2-N4-C5 87°; P2-N4-C5-O6 -5°; N4-C5-C7-C8 -137°; C10-C11-C12-O13 112°; C11-C12-O13-H34 -47°, 6.45
- 5: C1-P2-N4-C5 172°; P2-N4-C5-O6 3°; N4-C5-C7-C8 143°; C10-C11-C12-O13 -150°; C11-C12-O13-H34 -162°, 11.61

### C=CCO/C=C/F

- 1: C1-C2-C3-O4 0°; C2-C3-O4-C5 180°; C3-O4-C5-C6 0°, 0.00
- 2: C1-C2-C3-O4 125°; C2-C3-O4-C5 178°; C3-O4-C5-C6 1°, 0.18
- 3: C1-C2-C3-O4 137°; C2-C3-O4-C5 -75°; C3-O4-C5-C6 3°, 2.49
- 4: C1-C2-C3-O4 4°; C2-C3-O4-C5 82°; C3-O4-C5-C6 -9°, 3.17
- 5: C1-C2-C3-O4 123°; C2-C3-O4-C5 80°; C3-O4-C5-C6 -1°, 5.81

### CSCOC(=O)[C@@H](O)C=O

- 1: C1-S2-C3-O4 72°; S2-C3-O4-C5 84°; C3-O4-C5-O6 4°; O4-C5-C7-O8 -15°; C5-C7-O8-H17 118°; hydrogen bond O8-H···O10 2.04 Å, 0.00
- 2: C1-S2-C3-O4 67°; S2-C3-O4-C5 -173°; C3-O4-C5-O6 -7°; O4-C5-C7-O8 167°; C5-C7-O8-H17 11°; hydrogen bond O8-H···O6 2.08 Å, 3.27
- 3: C1-S2-C3-O4 -80°; S2-C3-O4-C5 100°; C3-O4-C5-O6 -5°; O4-C5-C7-O8 161°; C5-C7-O8-H17 20°; hydrogen bond O8-H···O6 2.12 Å, 5.54
- 4: C1-S2-C3-O4 -70°; S2-C3-O4-C5 -171°; C3-O4-C5-O6 0°; O4-C5-C7-O8 166°; C5-C7-O8-H17 111°; hydrogen bond O8-H···O10 2.06 Å, 6.27
- 5: C1-S2-C3-O4 71°; S2-C3-O4-C5 -171°; C3-O4-C5-O6 -1°; O4-C5-C7-O8 169°; C5-C7-O8-H17 111°; hydrogen bond O8-H···O10 2.07 Å, 7.32